Computed electron affinities of radicals (isolated molecules, 298.15 K, machine-learned potential, ±0.5 kcal/mol)

radical: anion | electron affinity (kcal/mol)
- CN(C)C1CCC[N]C1: CN(C)C1CCC[N-]C1 | 19.0
- CN(C)C1CC[N]N1: CN(C)C1CC[N-]N1 | 4.8
- CN(C)C1CCN[N]1: CN(C)C1CCN[N-]1 | 6.6
- CN(C)C1C[N]C1: CN(C)C1C[N-]C1 | 14.0
- CN(C)C1[N]CCC1S: CN(C)C1[N-]CCC1S | 28.0
- CN(C)C1NCCC1[S]: CN(C)C1NCCC1[S-] | 54.0